Bond lengths and angles (calculated, gas phase, atoms numbered as in the SMILES, hydrogens last)

**F[C@@H]1CC[C@H]2CC[C@H]2C1**

bond	length (Å)
F1-C2	1.396
C2-C3	1.511
C3-C4	1.526
C4-C5	1.528
C5-C6	1.547
C6-C7	1.547
C7-C8	1.547
C8-C9	1.520
C9-C2	1.513
C8-C5	1.552

angle	value (degrees)
F1-C2-C3	109.7
F1-C2-C9	108.4
C3-C2-C9	111.6
C2-C3-C4	108.7
C3-C4-C5	112.1
C4-C5-C6	112.3
C4-C5-C8	112.4
C6-C5-C8	87.5
C5-C6-C7	88.3
C6-C7-C8	87.7
C7-C8-C9	122.0
C7-C8-C5	88.1
C9-C8-C5	118.6
C8-C9-C2	112.3

**CC(=O)O[C@@H]1CO[C@@H](C)C1**

bond	length (Å)
C1-C2	1.499
C2=O3	1.205
C2-O4	1.346
O4-C5	1.443
C5-C6	1.539
C6-O7	1.420
O7-C8	1.424
C8-C9	1.506
C8-C10	1.522
C10-C5	1.520

angle	value (degrees)
C1-C2-O3	125.6
C1-C2-O4	111.2
O3-C2-O4	123.2
C2-O4-C5	114.6
O4-C5-C6	111.2
O4-C5-C10	107.4
C6-C5-C10	103.6
C5-C6-O7	106.7
C6-O7-C8	107.1
O7-C8-C9	109.0
O7-C8-C10	102.9
C9-C8-C10	115.6
C8-C10-C5	102.6